Tautomers, computed (gas phase, 298.15 K, ±0.013 to 0.04 eV)

tautomer A: tautomer B, ΔH (A to B) (eV), ΔG (A to B) (eV), B at equilibrium (%)
- COC(=O)C1=C(O)CCC(C#N)C1: COC(=O)C1CC(C#N)CCC1=O, 0.141, 0.112, 1
- COC(O)=C1CC(C#N)CC=C1O: COC(=O)C1CC(C#N)CCC1=O, -1.167, -1.160, >99
- COC(=O)C1CC(C#N)CC=C1O: COC(=O)C1CC(C#N)CCC1=O, -0.352, -0.371, >99
- O=CC=CNS: OC=CC=NS, 0.102, 0.106, 2
- O=CCC=NS: OC=CC=NS, -0.136, -0.084, 96
- N#CC1(C(N)=O)CC(NO)(SC2CCCC2)CCCC1C(O)=CO: N#CC1(C(N)=O)CC(NO)(SC2CCCC2)CCCC1C(=O)CO, -0.474, -0.559, >99
- N#CC1(C(=N)O)CC(NO)(SC2CCCC2)CCCC1=C(O)CO: N#CC1(C(N)=O)CC(NO)(SC2CCCC2)CCCC1C(=O)CO, -1.007, -1.052, >99
- N#CC1(C(=N)O)CC(NO)(SC2CCCC2)CCCC1C(O)C=O: N#CC1(C(N)=O)CC(NO)(SC2CCCC2)CCCC1C(=O)CO, -0.978, -1.014, >99